Electron affinities of radicals, computed (isolated molecules, 298.15 K, ±2 kJ/mol):

radical: anion, electron affinity (kJ/mol)
CC(C)C1CCC([O])C1: CC(C)C1CCC([O-])C1, 185
CC1CCC(C[O])C1: CC1CCC(C[O-])C1, 188
CCC1CC[C](C=O)C1: CCC1CC[C-](C=O)C1, 145